Heats of reaction (computed, gas phase, 298.15 K, from a machine-learned potential, ±3 kJ/mol):

reaction,reaction enthalpy (kJ/mol)
O=C(CS)CC1CC1 + CO (methanol) ⇌ COC(O)(CS)CC1CC1,-52
O=C(CS)CCc1ccccc1 + [H][H] (hydrogen) ⇌ OC(CS)CCc1ccccc1,-67
O=C(CS)CCl + CO (methanol) ⇌ COC(O)(CS)CCl,-59